**Calculated proton affinities (isolated molecules, 298.15 K, ±2 kJ/mol)**

CC(=O)N1CCC(C=O)CC1

ion formed: atom; proton affinity (kJ/mol)
CC(=[OH+])N1CCC(C=O)CC1: O; 918

CC(=O)N1CCC(CO)CC1

CC(=[OH+])N1CCC(CO)CC1: O; 930

CC(=O)N1CCC(Cl)CC1

CC(=[OH+])N1CCC(Cl)CC1: O; 915

CC(=O)N1CCC(S)CC1

CC(=[OH+])N1CCC(S)CC1: O; 918
CC(=O)N1CCC([SH2+])CC1: S; 796

CC(=O)N1CCCCC1

CC(=[OH+])N1CCCCC1: O; 927

CC(=O)NC1CCN(Br)CC1

CC(=[OH+])NC1CCN(Br)CC1: O; 897

CC(=O)NC1CCN(C(F)(F)F)CC1

CC(=[OH+])NC1CCN(C(F)(F)F)CC1: O; 889